Distorted molecules: calculated positions (bohr), displacements from the relaxed shape (bohr), forces (hartree/bohr, ±0.00018) and work on the way back, half of force times distance (hartree); atoms in the order of the SMILES, hydrogens last

# Cc1ccc(-c2cc(CC#N)n[nH]2)cc1

Positions:
C1 -2.238 -1.322 -8.579
C2 -1.362 -0.998 -5.899
C3 -2.301 0.950 -4.391
C4 -1.526 1.235 -1.903
C5 0.214 -0.440 -0.843
C6 1.035 -0.111 1.774
C7 0.221 0.781 3.832
C8 1.614 0.724 5.824
C9 1.343 1.468 8.544
C10 -0.322 3.652 8.861
N11 -1.674 5.350 9.090
N12 3.748 -0.354 5.059
N13 3.338 -0.863 2.605
C14 1.146 -2.405 -2.337
C15 0.375 -2.667 -4.830
H16 -2.740 0.489 -9.415
H17 -0.776 -2.188 -9.738
H18 -3.904 -2.532 -8.662
H19 -3.639 2.277 -5.186
H20 -2.238 2.788 -0.782
H21 -2.027 1.719 3.934
H22 0.566 -0.088 9.649
H23 3.197 1.910 9.317
H24 4.759 -1.564 1.561
H25 2.448 -3.769 -1.542
H26 1.120 -4.200 -5.959

Displacements:
C1 0.000 0.000 0.000
C2 0.000 0.000 0.000
C3 0.000 0.000 0.000
C4 0.000 0.000 0.000
C5 0.000 0.000 0.000
C6 0.000 0.000 0.000
C7 0.374 -0.156 -0.018
C8 0.000 0.000 0.000
C9 0.000 0.000 0.000
C10 0.000 0.000 0.000
N11 0.000 0.000 0.000
N12 0.000 0.000 0.000
N13 0.000 0.000 0.000
C14 0.000 0.000 0.000
C15 0.000 0.000 0.000
H16 0.000 0.000 0.000
H17 0.000 0.000 0.000
H18 0.000 0.000 0.000
H19 0.000 0.000 0.000
H20 0.000 0.000 0.000
H21 0.000 0.000 0.000
H22 0.000 0.000 0.000
H23 0.000 0.000 0.000
H24 0.000 0.000 0.000
H25 0.000 0.000 0.000
H26 0.000 0.000 0.000

Forces:
C1 0.0000 0.0003 0.0001
C2 0.0001 -0.0003 0.0005
C3 0.0001 -0.0001 -0.0009
C4 0.0003 0.0007 0.0007
C5 -0.0054 0.0029 0.0016
C6 0.0721 -0.0539 -0.0887
C7 -0.2827 0.1248 0.0303
C8 0.0826 -0.0160 0.0683
C9 -0.0050 0.0005 -0.0040
C10 0.0000 -0.0007 -0.0002
N11 -0.0006 0.0011 0.0002
N12 0.0316 -0.0133 -0.0009
N13 0.0363 -0.0168 -0.0063
C14 0.0010 -0.0004 0.0025
C15 -0.0007 0.0007 -0.0007
H16 0.0000 -0.0001 -0.0001
H17 0.0000 0.0000 0.0000
H18 0.0000 -0.0001 0.0000
H19 0.0000 0.0000 0.0002
H20 -0.0001 -0.0004 0.0001
H21 0.0679 -0.0281 -0.0031
H22 0.0000 0.0000 -0.0003
H23 0.0002 -0.0004 -0.0014
H24 0.0022 -0.0006 0.0021
H25 -0.0002 0.0003 -0.0002
H26 0.0002 -0.0001 0.0000

Work:
C1 0.0000
C2 0.0000
C3 0.0000
C4 0.0000
C5 0.0000
C6 0.0000
C7 0.0629
C8 0.0000
C9 0.0000
C10 0.0000
N11 0.0000
N12 0.0000
N13 0.0000
C14 0.0000
C15 0.0000
H16 0.0000
H17 0.0000
H18 0.0000
H19 0.0000
H20 0.0000
H21 0.0000
H22 0.0000
H23 0.0000
H24 0.0000
H25 0.0000
H26 0.0000

Sum of the work: 0.0629 hartree. Energy above the relaxed shape: 0.0654 hartree

# C=C[C@@H](CN)OC/C=C\C1CCC1

Positions:
C1 3.954 -5.166 1.325
C2 2.401 -3.751 2.831
C3 -0.451 -4.224 2.866
C4 -1.284 -4.956 5.326
N5 -3.948 -5.532 5.362
O6 -1.559 -1.986 2.265
C7 -1.591 -1.359 -0.248
C8 -3.045 1.131 -0.638
C9 -2.279 3.123 -1.715
C10 0.228 3.850 -2.904
C11 0.435 4.501 -5.668
C12 2.479 6.484 -4.768
C13 1.615 6.463 -2.064
H14 6.117 -4.851 1.260
H15 3.291 -6.604 -0.124
H16 3.217 -2.481 3.799
H17 -0.958 -5.692 1.318
H18 -0.131 -6.708 5.921
H19 -0.630 -3.494 6.751
H20 -4.772 -3.810 5.035
H21 -4.556 -5.974 7.150
H22 -2.239 -2.691 -1.484
H23 0.466 -1.015 -0.825
H24 -4.908 0.941 0.043
H25 -3.578 4.811 -1.856
H26 1.707 2.254 -2.571
H27 0.987 3.139 -7.047
H28 -1.386 5.659 -6.216
H29 4.354 5.596 -5.049
H30 2.690 8.220 -5.832
H31 2.783 6.488 -0.554
H32 0.007 7.882 -1.902

Displacements:
C1 -0.043 0.073 0.113
C2 -0.074 0.148 0.127
C3 -0.118 0.021 0.049
C4 -0.084 0.101 -0.096
N5 -0.027 -0.056 -0.030
O6 0.049 -0.052 -0.034
C7 -0.111 -0.123 0.040
C8 -0.047 0.018 -0.005
C9 -0.059 -0.135 0.000
C10 -0.077 0.023 -0.101
C11 -0.028 -0.116 -0.046
C12 -0.079 -0.023 0.121
C13 0.067 0.066 0.092
H14 0.098 0.102 0.049
H15 0.044 0.070 -0.084
H16 -0.027 -0.029 -0.136
H17 -0.034 -0.015 -0.120
H18 0.121 0.114 0.021
H19 -0.048 0.122 -0.027
H20 0.018 0.025 0.101
H21 -0.019 0.002 0.021
H22 0.036 0.080 -0.048
H23 -0.017 -0.036 0.043
H24 0.010 -0.063 -0.030
H25 0.002 0.020 -0.002
H26 0.056 -0.055 -0.122
H27 0.103 -0.016 -0.042
H28 -0.126 0.057 -0.032
H29 -0.066 -0.048 -0.020
H30 0.101 -0.112 0.002
H31 -0.112 0.042 0.048
H32 -0.094 0.050 -0.060

Forces:
C1 0.0158 0.0052 -0.0107
C2 -0.0340 -0.1376 -0.1048
C3 0.0483 -0.0168 -0.0614
C4 0.0246 -0.0420 0.0761
N5 -0.0165 0.0170 0.0106
O6 -0.0478 0.0305 0.0142
C7 0.0631 0.0818 -0.0067
C8 -0.0026 -0.1001 0.0381
C9 0.0257 0.1114 -0.0506
C10 0.0341 -0.0492 0.0491
C11 -0.0306 0.0750 0.0106
C12 0.0354 -0.0129 -0.0419
C13 -0.1006 -0.0123 -0.0627
H14 -0.0403 -0.0029 0.0042
H15 0.0039 0.0186 0.0257
H16 0.0492 0.0978 0.0805
H17 0.0088 0.0158 0.0268
H18 -0.0197 0.0224 -0.0109
H19 -0.0103 -0.0087 -0.0145
H20 -0.0044 -0.0094 -0.0034
H21 0.0077 -0.0009 -0.0096
H22 -0.0259 -0.0464 -0.0260
H23 -0.0232 -0.0043 0.0009
H24 -0.0216 0.0055 0.0081
H25 0.0074 -0.0216 0.0027
H26 -0.0237 0.0251 -0.0013
H27 -0.0017 -0.0097 -0.0065
H28 0.0335 -0.0260 0.0023
H29 -0.0067 -0.0001 0.0086
H30 -0.0079 0.0081 0.0022
H31 0.0387 0.0000 0.0448
H32 0.0215 -0.0133 0.0053

Work:
C1 0.0008
C2 0.0156
C3 0.0045
C4 0.0068
N5 0.0004
O6 0.0022
C7 0.0087
C8 0.0009
C9 0.0083
C10 0.0044
C11 0.0042
C12 0.0038
C13 0.0067
H14 0.0020
H15 0.0003
H16 0.0076
H17 0.0019
H18 0.0000
H19 0.0001
H20 0.0003
H21 0.0002
H22 0.0017
H23 -0.0003
H24 0.0004
H25 0.0002
H26 0.0013
H27 -0.0001
H28 0.0029
H29 -0.0001
H30 0.0009
H31 0.0011
H32 0.0015

Sum of the work: 0.0889 hartree. Energy above the relaxed shape: 0.0874 hartree